Computed bond lengths and angles of CC#CC/C(=N\O)C(C)C (gas phase, atoms numbered as in the SMILES, hydrogens last)

| bond | length (Å) |
| --- | --- |
| C1-C2 | 1.460 |
| C2#C3 | 1.206 |
| C3-C4 | 1.461 |
| C4-C5 | 1.513 |
| C5=N6 | 1.277 |
| N6-O7 | 1.410 |
| C5-C8 | 1.505 |
| C8-C9 | 1.521 |
| C8-C10 | 1.531 |
| C1-H11 | 1.089 |
| C1-H12 | 1.088 |
| C1-H13 | 1.088 |
| C4-H14 | 1.090 |
| C4-H15 | 1.093 |
| O7-H16 | 0.959 |
| C8-H17 | 1.093 |
| C9-H18 | 1.090 |
| C9-H19 | 1.088 |
| C9-H20 | 1.089 |
| C10-H21 | 1.089 |
| C10-H22 | 1.090 |
| C10-H23 | 1.091 |

| angle | value (degrees) |
| --- | --- |
| C1-C2-C3 | 179.9 |
| C2-C3-C4 | 179.4 |
| C3-C4-C5 | 114.7 |
| C4-C5-N6 | 121.6 |
| C4-C5-C8 | 120.7 |
| N6-C5-C8 | 117.7 |
| C5-N6-O7 | 111.5 |
| C5-C8-C9 | 113.1 |
| C5-C8-C10 | 109.3 |
| C9-C8-C10 | 110.7 |